# Enthalpies of homolysis of COc1cc(CCC=NO)c(CO)cn1 (computed, gas phase, 298.15 K, machine-learned potential, ±3 kJ/mol)

bond,radicals formed,enthalpy of homolysis (kJ/mol)
N-O,COc1cc(CCC=[N])c(CO)cn1 + hydroxyl radical ([OH]),263.5
C-C,[CH2]c1cc(OC)ncc1CO + [CH2]C=NO,276.9
C-O,methyl radical ([CH3]) + [O]c1cc(CCC=NO)c(CO)cn1,304.1
C-O,[CH2]c1cnc(OC)cc1CCC=NO + hydroxyl radical ([OH]),348.6
C-H,COc1cc(C[CH]C=NO)c(CO)cn1 + hydrogen atom ([H]),358.3
O-H,COc1cc(CCC=N[O])c(CO)cn1 + hydrogen atom ([H]),358.4
C-H,COc1cc(CCC=NO)c([CH]O)cn1 + hydrogen atom ([H]),362.9
C-H,COc1cc([CH]CC=NO)c(CO)cn1 + hydrogen atom ([H]),383.3
C-H,[CH2]Oc1cc(CCC=NO)c(CO)cn1 + hydrogen atom ([H]),411.4
C-C,[CH2]Cc1cc(OC)ncc1CO + [CH]=NO,413.0
C-C,COc1cc(CCC=NO)[c]cn1 + [CH2]O,431.6
C-O,methoxy radical (C[O]) + OCc1cn[c]cc1CCC=NO,438.3
C-H,COc1cc(CC[C]=NO)c(CO)cn1 + hydrogen atom ([H]),438.7
C-C,COc1c[c]c(CO)cn1 + [CH2]CC=NO,443.7
O-H,COc1cc(CCC=NO)c(C[O])cn1 + hydrogen atom ([H]),450.0
C-H,COc1cc(CCC=NO)c(CO)[c]n1 + hydrogen atom ([H]),452.7
C-H,COc1[c]c(CCC=NO)c(CO)cn1 + hydrogen atom ([H]),474.5